## Computed vibrations (gas phase, harmonic)

### C[C@@H]1C[C@H]1N(C[N+](=O)[O-])[C@H](Cl)NS(=O)(=O)c1ccc(CO)cc1F, C13H17ClFN3O5S

Harmonic vibrations (cm^-1): 15, 20, 34, 41, 51, 58, 65, 80, 88, 107, 111, 133, 146, 179, 192, 200, 209, 215, 242, 249, 260, 271, 293, 299, 343, 368, 384, 402, 420, 452, 459, 495, 516, 539, 544, 562, 584, 598, 602, 604, 652, 666, 724, 734, 754, 771, 810, 839, 847, 883, 890, 902, 924, 934, 956, 973, 993, 1026, 1046, 1054, 1079, 1084, 1108, 1113, 1124, 1144, 1162, 1167, 1172, 1205, 1210, 1214, 1219, 1238, 1246, 1269, 1274, 1287, 1311, 1338, 1346, 1352, 1375, 1386, 1407, 1420, 1422, 1438, 1446, 1473, 1481, 1489, 1500, 1502, 1514, 1517, 1528, 1612, 1626, 1668, 3005, 3038, 3040, 3112, 3115, 3116, 3140, 3146, 3160, 3161, 3192, 3195, 3213, 3234, 3240, 3497, 3866
Zero-point energy: 8.477 eV
Entropy at 298.15 K (vibrations below 60 cm^-1 counted as 60): 696.9 J/(mol K)
Rotational constants (GHz): 0.349, 0.119, 0.117

### C#C/C=C/C(=O)CSC, C7H8OS

Harmonic vibrations (cm^-1): 34, 80, 89, 123, 131, 163, 186, 268, 282, 381, 409, 511, 578, 645, 650, 674, 727, 780, 867, 882, 921, 983, 989, 1003, 1032, 1114, 1220, 1237, 1308, 1332, 1366, 1456, 1474, 1488, 1650, 1737, 2157, 3049, 3069, 3139, 3142, 3152, 3170, 3197, 3462
Zero-point energy: 3.490 eV
Entropy at 298.15 K (vibrations below 60 cm^-1 counted as 60): 429.1 J/(mol K)
Rotational constants (GHz): 2.803, 0.625, 0.579

### C#C/C=C\C(=O)CSC, C7H8OS

Harmonic vibrations (cm^-1): 52, 70, 86, 142, 155, 179, 239, 269, 317, 396, 428, 499, 643, 648, 654, 704, 726, 760, 804, 844, 900, 952, 986, 1002, 1019, 1146, 1227, 1240, 1318, 1364, 1422, 1461, 1474, 1491, 1640, 1711, 2154, 3046, 3081, 3137, 3149, 3156, 3163, 3193, 3458
Zero-point energy: 3.503 eV
Entropy at 298.15 K (vibrations below 60 cm^-1 counted as 60): 421.7 J/(mol K)
Rotational constants (GHz): 1.824, 1.177, 0.801

### COC(F)(F)c1nc(N(C)[C@@H]2CCOCC[C@H]2[Si](C)(C)C)c[nH]1, C15H27F2N3O2Si

Harmonic vibrations (cm^-1): 14, 23, 44, 50, 64, 69, 79, 97, 114, 129, 153, 155, 164, 168, 182, 189, 192, 197, 208, 212, 220, 236, 244, 257, 281, 286, 295, 331, 358, 372, 399, 408, 422, 446, 474, 496, 518, 543, 564, 588, 626, 628, 660, 679, 693, 694, 704, 717, 724, 735, 755, 763, 781, 817, 851, 856, 864, 877, 915, 924, 941, 969, 982, 1029, 1046, 1053, 1068, 1082, 1099, 1106, 1140, 1142, 1145, 1155, 1158, 1164, 1194, 1204, 1224, 1234, 1244, 1254, 1271, 1282, 1283, 1284, 1291, 1302, 1319, 1333, 1335, 1365, 1387, 1392, 1398, 1406, 1407, 1420, 1456, 1457, 1461, 1463, 1469, 1472, 1478, 1481, 1487, 1490, 1500, 1502, 1511, 1515, 1519, 1522, 1524, 1576, 1612, 2992, 2994, 3001, 3010, 3016, 3022, 3022, 3025, 3033, 3057, 3063, 3068, 3072, 3078, 3089, 3097, 3100, 3101, 3112, 3113, 3116, 3132, 3146, 3163, 3179, 3289, 3675
Zero-point energy: 11.399 eV
Entropy at 298.15 K (vibrations below 60 cm^-1 counted as 60): 716.2 J/(mol K)
Rotational constants (GHz): 0.401, 0.132, 0.112

### NCc1cc(CF)on1, C5H7FN2O

Harmonic vibrations (cm^-1): 46, 67, 119, 157, 233, 259, 347, 408, 476, 624, 627, 702, 763, 826, 858, 930, 986, 1008, 1020, 1052, 1081, 1104, 1156, 1184, 1265, 1269, 1310, 1406, 1432, 1482, 1511, 1514, 1546, 1662, 1665, 3028, 3064, 3082, 3113, 3300, 3508, 3597
Zero-point energy: 3.396 eV
Entropy at 298.15 K (vibrations below 60 cm^-1 counted as 60): 389.6 J/(mol K)
Rotational constants (GHz): 3.460, 0.943, 0.770

### CN(c1ccccc1)c1ncnc(OCc2nnns2)n1, C12H11N7OS

Harmonic vibrations (cm^-1): 25, 36, 51, 61, 64, 75, 107, 124, 154, 168, 205, 228, 245, 311, 328, 336, 372, 399, 414, 469, 486, 527, 563, 575, 616, 625, 642, 656, 672, 708, 710, 750, 761, 762, 781, 836, 851, 872, 930, 938, 974, 987, 998, 1007, 1013, 1021, 1026, 1048, 1048, 1095, 1100, 1141, 1155, 1174, 1194, 1198, 1236, 1246, 1275, 1290, 1320, 1322, 1348, 1357, 1377, 1401, 1444, 1456, 1477, 1486, 1490, 1497, 1515, 1536, 1563, 1594, 1619, 1637, 1654, 3050, 3085, 3132, 3164, 3168, 3185, 3189, 3190, 3200, 3208, 3214
Zero-point energy: 6.419 eV
Entropy at 298.15 K (vibrations below 60 cm^-1 counted as 60): 568.4 J/(mol K)
Rotational constants (GHz): 0.360, 0.321, 0.198